Electron affinities of radicals (computed, isolated molecules, 298.15 K, from a machine-learned potential, ±2 kJ/mol):

radical: anion; electron affinity (kJ/mol)
- C=C(COC=CC[O])[N+](=O)[O-]: C=C(COC=CC[O-])[N+](=O)[O-]; 238
- C=C(COC=CCOC)c1ccc([NH])cc1: C=C(COC=CCOC)c1ccc([NH-])cc1; 192
- [CH2]S(=O)C(=C)COC=CF: C=C(COC=CF)S([CH2-])=O; 213
- [CH2]S(=O)C(=C)COC=CN(C)C: C=C(COC=CN(C)C)S([CH2-])=O; 195
- C=C(COC=C[NH])[N+](=O)[O-]: C=C(COC=C[NH-])[N+](=O)[O-]; 150
- C=C(COC=C[NH])c1ccccc1: C=C(COC=C[NH-])c1ccccc1; 107
- [CH2]C(=O)OC=COCC(=C)S(C)=O: C=C(COC=COC([CH2-])=O)S(C)=O; 231
- [CH2]S(=O)C(=C)COC=COC(C)=O: C=C(COC=COC(C)=O)S([CH2-])=O; 207